Reaction energies, computed (gas phase, 298.15 K, ±0.6 kcal/mol)

reaction: type; ΔH (kcal/mol); ΔG (kcal/mol); log10 K
- COc1coc(F)c1N + ClCl → COc1c(Cl)oc(F)c1N + Cl: chlorination of the aromatic ring; -23.6; -23.5; 17.2
- COc1coc(F)c1N + O[N+](=O)[O-] → COc1c([N+](=O)[O-])oc(F)c1N + O: nitration of the aromatic ring with nitric acid; -23.6; -22.4; 16.4
- COc1coc(F)c1N + ClCl → Nc1c(OCCl)coc1F + Cl: chlorination of a saturated carbon; -29.6; -28.9; 21.2
- Cc1ncn(P(C)C)n1 + O[N+](=O)[O-] → Cc1nc([N+](=O)[O-])n(P(C)C)n1 + O: nitration of the aromatic ring with nitric acid; -19.9; -18.1; 13.3
- Cc1ncn(P(C)C)n1 + ClCl → CP(C)n1cnc(CCl)n1 + Cl: chlorination of a saturated carbon; -25.1; -24.3; 17.8
- Cc1ncn(P(C)C)n1 + ClCl → Cc1ncn(P(C)CCl)n1 + Cl: chlorination of a saturated carbon; -25.0; -24.6; 18.0
- CC(=O)NCC1CCC1 + C → CC1CCC1 + CNC(C)=O: exchange of groups with methane; 4.8; 2.2; -1.6
- CC(=O)NCC1CCC1 + O → CC(=O)O + NCC1CCC1: hydrolysis of the C(=O)-N bond; 6.0; 5.1; -3.7
- CC(=O)NCC1CCC1 + ClCl → CC(=O)NCC1CC(Cl)C1 + Cl: chlorination of a saturated carbon; -32.4; -31.5; 23.1
- CC(=O)NCC1CCC1 + [H][H] → CCCCCNC(C)=O: opening of the four-membered ring with hydrogen; -33.8; -26.7; 19.6
- C#CCCC(C#N)SC + C → C#C + CCCC(C#N)SC: exchange of groups with methane; 7.1; 6.8; -5.0
- C#CCCC(C#N)SC + ClCl → C#CCC(Cl)C(C#N)SC + Cl: chlorination of a saturated carbon; -27.3; -26.3; 19.3
- C#CCCC(C#N)SC + [H][H] → C=CCCC(C#N)SC: hydrogenation of the C#C bond to C=C; -40.1; -31.2; 22.9
- C#CCCC(C#N)SC + C → C#CCCC + CSCC#N: exchange of groups with methane; 4.9; 2.6; -1.9
- CCOC1COSC1 + ClCl → ClCCOC1COSC1 + Cl: chlorination of a saturated carbon; -27.1; -26.1; 19.1
- CCOC1COSC1 + C → CC + COC1COSC1: exchange of groups with methane; 6.2; 5.3; -3.9
- CCOC1COSC1 + ClCl → CC(Cl)OC1COSC1 + Cl: chlorination of a saturated carbon; -34.3; -33.4; 24.5
- O=C1CCCCC1O → O=C1C=CCCC1 + O: loss of water; 9.2; -2.4; 1.8
- O=C1CCCCC1O + ClCl → O=C1C(O)CCCC1Cl + Cl: chlorination of a saturated carbon; -27.7; -27.1; 19.9
- O=C1CCCCC1O + C#N → N#CC1(O)CCCCC1O: addition of hydrogen cyanide to the carbonyl group; -13.0; -1.4; 1.1
- O=C1CCCCC1O + CN → CN=C1CCCCC1O + O: imine formation with methylamine; -1.5; -0.6; 0.4